**Enthalpies of homolysis (calculated, gas phase, 298.15 K, ±0.5 kcal/mol)**

CCC(C)(C)COC(C)=O:

bond: radicals formed; enthalpy of homolysis (kcal/mol)
C-C: [CH3] + [CH2]C(C)(C)COC(C)=O; 89.7
C-C: [CH2]C + C[C](C)COC(C)=O; 86.3
C-C: CC[C](C)COC(C)=O + [CH3]; 87.2
C-C: CC[C](C)C + [CH2]OC(C)=O; 87.2
C-O: [CH2]C(C)(C)CC + CC([O])=O; 90.5
C-O: CCC(C)(C)C[O] + C[C]=O; 99.5
C-C: CCC(C)(C)CO[C]=O + [CH3]; 94.0
C-H: [CH2]CC(C)(C)COC(C)=O + [H]; 100.8
C-H: C[CH]C(C)(C)COC(C)=O + [H]; 99.2
C-H: [CH2]C(C)(CC)COC(C)=O + [H]; 102.2
C-H: CCC(C)(C)[CH]OC(C)=O + [H]; 98.3
C-H: [CH2]C(=O)OCC(C)(C)CC + [H]; 99.0

CCC(C)(C)CS:

C-C: [CH3] + [CH2]C(C)(C)CS; 89.4
C-C: [CH2]C + C[C](C)CS; 83.9
C-C: CC[C](C)CS + [CH3]; 85.4
C-C: CC[C](C)C + [CH2]S; 81.0
C-S: [CH2]C(C)(C)CC + [SH]; 76.0
C-H: [CH2]CC(C)(C)CS + [H]; 100.7
C-H: C[CH]C(C)(C)CS + [H]; 98.8
C-H: [CH2]C(C)(CC)CS + [H]; 102.2
C-H: CCC(C)(C)[CH]S + [H]; 94.6
S-H: CCC(C)(C)C[S] + [H]; 86.6

CCCC(C)(C)C(=O)O:

C-C: [CH3] + [CH2]CC(C)(C)C(=O)O; 89.4
C-C: [CH2]C + [CH2]C(C)(C)C(=O)O; 89.2
C-C: [CH2]CC + C[C](C)C(=O)O; 79.0
C-C: CCC[C](C)C(=O)O + [CH3]; 79.9
C-C: CCC[C](C)C + O=[C]O; 89.8
C-O: CCCC(C)(C)[C]=O + [OH]; 108.4
C-H: [CH2]CCC(C)(C)C(=O)O + [H]; 101.9
C-H: C[CH]CC(C)(C)C(=O)O + [H]; 98.5
C-H: CC[CH]C(C)(C)C(=O)O + [H]; 99.5
C-H: [CH2]C(C)(CCC)C(=O)O + [H]; 102.4
O-H: CCCC(C)(C)C([O])=O + [H]; 108.6